**Computed conformers (gas phase, atoms numbered as in the SMILES, hydrogens last, machine-learned potential, ±0.004 eV)**

C=C[C@@H](O)n1nnnc1/C(=N/O)N(C)[C@@H]1C[C@H](C)[C@@H]2CCS[C@@H]21:

conformer: shape | energy above the lowest (eV)
- 1: C1-C2-C3-O4 4°; C2-C3-O4-H28 60°; C2-C3-N5-N6 104°; N8-C9-C10-N11 169°; C10-N11-O12-H29 -3°; hydrogen bond O4-H···N11 1.89 Å | 0.000
- 2: C1-C2-C3-O4 124°; C2-C3-O4-H28 -163°; C2-C3-N5-N6 -16°; N8-C9-C10-N11 130°; C10-N11-O12-H29 -180° | 0.203
- 3: C1-C2-C3-O4 124°; C2-C3-O4-H28 -176°; C2-C3-N5-N6 -23°; N8-C9-C10-N11 -141°; C10-N11-O12-H29 180°; hydrogen bond O4-H···N11 2.00 Å | 0.260

C=C[C@@H](O)n1nnnc1/C(=N/O)N(C)[C@H]1C[C@@H](C)[C@H]2CCS[C@@H]21:

- 1: C1-C2-C3-O4 8°; C2-C3-O4-H28 -165°; C2-C3-N5-N6 -15°; N8-C9-C10-N11 -159°; C10-N11-O12-H29 4°; hydrogen bond O4-H···N11 2.02 Å | 0.000
- 2: C1-C2-C3-O4 124°; C2-C3-O4-H28 -166°; C2-C3-N5-N6 -12°; N8-C9-C10-N11 -174°; C10-N11-O12-H29 1°; hydrogen bond O4-H···N11 2.13 Å | 0.039
- 3: C1-C2-C3-O4 125°; C2-C3-O4-H28 -180°; C2-C3-N5-N6 -44°; N8-C9-C10-N11 167°; C10-N11-O12-H29 0° | 0.066
- 4: C1-C2-C3-O4 7°; C2-C3-O4-H28 65°; C2-C3-N5-N6 -84°; N8-C9-C10-N11 163°; C10-N11-O12-H29 -1° | 0.123
- 5: C1-C2-C3-O4 121°; C2-C3-O4-H28 -167°; C2-C3-N5-N6 7°; N8-C9-C10-N11 155°; C10-N11-O12-H29 178°; hydrogen bond O4-H···N11 2.09 Å | 0.170

C=C[C@@H](OC(C)C)N1CCC[C@@H](C(C)=O)C1:

- 1: C1-C2-C3-O4 3°; C2-C3-O4-C5 -163°; C3-O4-C5-C6 88°; C2-C3-N8-C9 -54°; C11-C12-C13-C14 -56°; C3 on N8 equatorial; C13 on C12 equatorial | 0.000
- 2: C1-C2-C3-O4 122°; C2-C3-O4-C5 -81°; C3-O4-C5-C6 154°; C2-C3-N8-C9 169°; C11-C12-C13-C14 -155°; C3 on N8 equatorial; C13 on C12 equatorial | 0.034
- 3: C1-C2-C3-O4 112°; C2-C3-O4-C5 -85°; C3-O4-C5-C6 155°; C2-C3-N8-C9 58°; C11-C12-C13-C14 -78°; C3 on N8 equatorial; C13 on C12 equatorial | 0.051
- 4: C1-C2-C3-O4 138°; C2-C3-O4-C5 -113°; C3-O4-C5-C6 74°; C2-C3-N8-C9 174°; C11-C12-C13-C14 84°; C3 on N8 equatorial; C13 on C12 equatorial | 0.098
- 5: C1-C2-C3-O4 130°; C2-C3-O4-C5 -165°; C3-O4-C5-C6 -155°; C2-C3-N8-C9 85°; C11-C12-C13-C14 -152°; C3 on N8 axial; C13 on C12 equatorial | 0.135

C=C[C@@H](OC(C)C)N1CCC[C@H](C(C)=O)C1:

- 1: C1-C2-C3-O4 6°; C2-C3-O4-C5 -122°; C3-O4-C5-C6 76°; C2-C3-N8-C9 -65°; C11-C12-C13-C14 56°; C3 on N8 equatorial; C13 on C12 equatorial | 0.000
- 2: C1-C2-C3-O4 137°; C2-C3-O4-C5 -164°; C3-O4-C5-C6 87°; C2-C3-N8-C9 75°; C11-C12-C13-C14 82°; C3 on N8 equatorial; C13 on C12 equatorial | 0.036
- 3: C1-C2-C3-O4 -6°; C2-C3-O4-C5 -84°; C3-O4-C5-C6 155°; C2-C3-N8-C9 164°; C11-C12-C13-C14 60°; C3 on N8 axial; C13 on C12 equatorial | 0.090
- 4: C1-C2-C3-O4 113°; C2-C3-O4-C5 -83°; C3-O4-C5-C6 154°; C2-C3-N8-C9 -179°; C11-C12-C13-C14 70°; C3 on N8 equatorial; C13 on C12 equatorial | 0.099
- 5: C1-C2-C3-O4 135°; C2-C3-O4-C5 -144°; C3-O4-C5-C6 167°; C2-C3-N8-C9 73°; C11-C12-C13-C14 60°; C3 on N8 equatorial; C13 on C12 equatorial | 0.105

C=C[C@@](O[C@@H](C)Cl)(c1nnno1)[C@@H]1SCC[C@@H]1Cl:

- 1: C1-C2-C3-O4 -131°; C2-C3-O4-C5 46°; C3-O4-C5-C6 142°; C2-C3-C8-N9 -102°; C2-C3-C13-S14 -171° | 0.000
- 2: C1-C2-C3-O4 15°; C2-C3-O4-C5 164°; C3-O4-C5-C6 151°; C2-C3-C8-N9 158°; C2-C3-C13-S14 73° | 0.011
- 3: C1-C2-C3-O4 28°; C2-C3-O4-C5 61°; C3-O4-C5-C6 113°; C2-C3-C8-N9 -22°; C2-C3-C13-S14 70° | 0.024
- 4: C1-C2-C3-O4 16°; C2-C3-O4-C5 102°; C3-O4-C5-C6 178°; C2-C3-C8-N9 174°; C2-C3-C13-S14 71° | 0.053
- 5: C1-C2-C3-O4 117°; C2-C3-O4-C5 -32°; C3-O4-C5-C6 162°; C2-C3-C8-N9 -99°; C2-C3-C13-S14 -63° | 0.075

C=C[C@@](O[C@@H](C)Cl)(c1nnno1)[C@@H]1SCC[C@H]1Cl:

- 1: C1-C2-C3-O4 -123°; C2-C3-O4-C5 40°; C3-O4-C5-C6 146°; C2-C3-C8-N9 83°; C2-C3-C13-S14 -178° | 0.000
- 2: C1-C2-C3-O4 -119°; C2-C3-O4-C5 53°; C3-O4-C5-C6 146°; C2-C3-C8-N9 -131°; C2-C3-C13-S14 -57° | 0.004
- 3: C1-C2-C3-O4 127°; C2-C3-O4-C5 46°; C3-O4-C5-C6 148°; C2-C3-C8-N9 -103°; C2-C3-C13-S14 -168° | 0.031
- 4: C1-C2-C3-O4 -131°; C2-C3-O4-C5 60°; C3-O4-C5-C6 145°; C2-C3-C8-N9 28°; C2-C3-C13-S14 53° | 0.062
- 5: C1-C2-C3-O4 -128°; C2-C3-O4-C5 55°; C3-O4-C5-C6 145°; C2-C3-C8-N9 38°; C2-C3-C13-S14 -59° | 0.062